## Reaction thermochemistry (calculated, isolated molecules, 298.15 K, from a machine-learned potential, ±3 kJ/mol)

reaction: type | reaction enthalpy (kJ/mol) | Gibbs energy of reaction (kJ/mol) | log10 K
c1ccc(ON2CCN=N2)cc1 + chlorine (ClCl) → Clc1ccccc1ON1CCN=N1 + hydrogen chloride (Cl): chlorination of the aromatic ring | -115.1 | -112.6 | 19.7
c1ccc(ON2CCN=N2)cc1 + nitric acid (O[N+](=O)[O-]) → O=[N+]([O-])c1cccc(ON2CCN=N2)c1 + water (O): nitration of the aromatic ring with nitric acid | -127.1 | -120.9 | 21.2
c1ccc(ON2CCN=N2)cc1 + chlorine (ClCl) → ClC1CN(Oc2ccccc2)N=N1 + hydrogen chloride (Cl): chlorination of a saturated carbon | -112.0 | -108.9 | 19.1
c1ccc(ON2CCN=N2)cc1 + chlorine (ClCl) → Clc1cccc(ON2CCN=N2)c1 + hydrogen chloride (Cl): chlorination of the aromatic ring | -122.8 | -120.5 | 21.1
c1ccc(ON2CCN=N2)cc1 + nitric acid (O[N+](=O)[O-]) → O=[N+]([O-])c1ccccc1ON1CCN=N1 + water (O): nitration of the aromatic ring with nitric acid | -107.6 | -99.8 | 17.5
c1ccc(ON2CCN=N2)cc1 + chlorine (ClCl) → ClC1CN=NN1Oc1ccccc1 + hydrogen chloride (Cl): chlorination of a saturated carbon | -119.4 | -115.9 | 20.3
c1coc(C2CN=NN2)c1 + chlorine (ClCl) → ClC1(c2ccco2)CN=NN1 + hydrogen chloride (Cl): chlorination of a saturated carbon | -128.9 | -125.5 | 22.0
c1coc(C2CN=NN2)c1 + nitric acid (O[N+](=O)[O-]) → O=[N+]([O-])c1ccc(C2CN=NN2)o1 + water (O): nitration of the aromatic ring with nitric acid | -103.9 | -97.5 | 17.1
c1coc(C2CN=NN2)c1 + chlorine (ClCl) → ClC1N=NNC1c1ccco1 + hydrogen chloride (Cl): chlorination of a saturated carbon | -115.9 | -113.3 | 19.8
c1coc(C2CN=NN2)c1 + chlorine (ClCl) → Clc1ccoc1C1CN=NN1 + hydrogen chloride (Cl): chlorination of the aromatic ring | -106.0 | -102.8 | 18.0
c1coc(C2CN=NN2)c1 + nitric acid (O[N+](=O)[O-]) → O=[N+]([O-])c1coc(C2CN=NN2)c1 + water (O): nitration of the aromatic ring with nitric acid | -110.2 | -104.2 | 18.3
c1coc(C2CN=NN2)c1 + chlorine (ClCl) → Clc1coc(C2CN=NN2)c1 + hydrogen chloride (Cl): chlorination of the aromatic ring | -107.3 | -105.1 | 18.4
c1coc(N2CCN=N2)c1 + chlorine (ClCl) → Clc1coc(N2CCN=N2)c1 + hydrogen chloride (Cl): chlorination of the aromatic ring | -109.0 | -107.2 | 18.8
c1coc(N2CCN=N2)c1 + chlorine (ClCl) → Clc1ccoc1N1CCN=N1 + hydrogen chloride (Cl): chlorination of the aromatic ring | -98.4 | -95.6 | 16.7
c1coc(N2CCN=N2)c1 + nitric acid (O[N+](=O)[O-]) → O=[N+]([O-])c1ccoc1N1CCN=N1 + water (O): nitration of the aromatic ring with nitric acid | -109.4 | -102.8 | 18.0
c1coc(N2CCN=N2)c1 + nitric acid (O[N+](=O)[O-]) → O=[N+]([O-])c1coc(N2CCN=N2)c1 + water (O): nitration of the aromatic ring with nitric acid | -112.5 | -107.1 | 18.8
c1coc(N2CCN=N2)c1 + chlorine (ClCl) → ClC1CN(c2ccco2)N=N1 + hydrogen chloride (Cl): chlorination of a saturated carbon | -116.3 | -113.9 | 20.0
c1coc(N2CCN=N2)c1 + chlorine (ClCl) → ClC1CN=NN1c1ccco1 + hydrogen chloride (Cl): chlorination of a saturated carbon | -131.2 | -128.2 | 22.5